# Computed isomers (isolated molecules, 298.15 K, ±0.9 kJ/mol)

## C7H7NO3

| isomer | relative enthalpy (kJ/mol) |
| --- | --- |
| O=C(O)C/N=C/c1ccco1 | 0.0 |
| O=C(O)C/N=C\c1ccco1 | 2.5 |

## C7H10F2N2

| isomer | relative enthalpy (kJ/mol) |
| --- | --- |
| CN(/C=C/CC#N)CC(F)F | 0.0 |
| CN(/C=C\CC#N)CC(F)F | 20.3 |

## C6H7N

| isomer | relative enthalpy (kJ/mol) |
| --- | --- |
| C/C=C/C=C\C#N | 0.0 |
| C=C/C=C/CC#N | 18.5 |
| C=C[C@@H]1C[C@H]1C#N | 58.6 |
| CCC=C=CC#N | 75.6 |
| C#CCC=C=CN | 236.1 |

## C17H23N3O

| isomer | relative enthalpy (kJ/mol) |
| --- | --- |
| CC(=O)Nc1cnccc1/N=C/[C@@H]1CC[C@H]2CCC[C@@H]2C1 | 0.0 |
| CC(=O)Nc1cnccc1/N=C/[C@@H]1CC[C@@H]2CCC[C@@H]2C1 | 2.5 |
| CC(=O)Nc1cnccc1/N=C\[C@@H]1CC[C@H]2CCC[C@@H]2C1 | 9.5 |
| CC(=O)Nc1cnccc1/N=C\[C@@H]1CC[C@@H]2CCC[C@@H]2C1 | 12.8 |

## C4H5F3OS

| isomer | relative enthalpy (kJ/mol) |
| --- | --- |
| CS/C=C\OC(F)(F)F | 0.0 |
| CS/C=C/OC(F)(F)F | 7.0 |

## C9H17N5S2

| isomer | relative enthalpy (kJ/mol) |
| --- | --- |
| CC(C)[C@@]1(N(C)C)Sc2nsnc2[C@@H]1NN | 0.0 |
| CC(C)[C@@]1(N(C)C)Sc2nsnc2[C@H]1NN | 11.7 |

## C7H14N2O2

| isomer | relative enthalpy (kJ/mol) |
| --- | --- |
| CN(C)CN(C)/C=C/C(=O)O | 0.0 |
| CN(C)CN(C)/C=C\C(=O)O | 24.9 |

## C11H20N2

| isomer | relative enthalpy (kJ/mol) |
| --- | --- |
| C1C[C@@H]2[C@H](CC[C@@H]3CCN[C@@H]32)CN1 | 0.0 |
| C1C[C@@H]2[C@@H](CC[C@H]3CCN[C@H]32)CN1 | 5.3 |
| C1C[C@@H]2[C@@H](CC[C@H]3CCN[C@@H]32)CN1 | 8.4 |
| C1C[C@@H]2[C@@H](CC[C@@H]3CCN[C@H]32)CN1 | 12.8 |